A distorted molecule: calculated positions (Å) and forces (eV/Å, ±0.009); atoms in the order of the SMILES, hydrogens last

N#CCO/C=C\[SiH3]:

Energy above the relaxed shape: 0.480 eV

atom,x (Å),y (Å),z (Å),Fx (eV/Å),Fy (eV/Å),Fz (eV/Å)
N1,2.535,-2.709,0.532,3.080,-0.911,0.403
C2,1.432,-2.487,0.426,-0.913,0.960,-0.316
C3,0.107,-2.018,0.242,-3.026,-1.993,-0.700
O4,-0.034,-0.726,-0.241,-0.291,0.871,-0.139
C5,0.258,0.271,0.680,-0.118,0.333,-1.611
C6,-0.048,1.568,0.429,0.176,-2.241,-0.282
Si7,-1.028,2.086,-1.086,1.335,0.181,0.457
H8,-0.363,-2.719,-0.555,0.518,1.214,1.392
H9,-0.427,-2.190,1.210,0.075,0.260,-0.762
H10,0.879,-0.164,1.425,0.378,0.445,1.132
H11,0.381,2.201,1.161,0.070,0.891,0.477
H12,-2.210,1.280,-1.132,-0.675,-0.457,-0.250
H13,-1.383,3.466,-0.761,-0.129,0.323,-0.337
H14,-0.192,1.957,-2.342,-0.479,0.125,0.534